**Computed conformers of N#CCC[C@H](Cl)c1ccc(Cl)cc1 (isolated molecules, atoms numbered as in the SMILES, hydrogens last, from a machine-learned potential, ±0.1 kcal/mol)**

conformer,shape,ΔE (kcal/mol)
1,C2-C3-C4-C5 56°; C3-C4-C5-Cl6 180°; C4-C5-C7-C8 67°,0.00
2,C2-C3-C4-C5 -61°; C3-C4-C5-Cl6 -62°; C4-C5-C7-C8 -114°,0.21
3,C2-C3-C4-C5 -177°; C3-C4-C5-Cl6 -62°; C4-C5-C7-C8 -114°,1.17
4,C2-C3-C4-C5 179°; C3-C4-C5-Cl6 -176°; C4-C5-C7-C8 -117°,1.44
5,C2-C3-C4-C5 -76°; C3-C4-C5-Cl6 -174°; C4-C5-C7-C8 -113°,2.30